**Enthalpies of isomers (computed, gas phase, 298.15 K, ±0.3 kcal/mol)**

C10H10ClNS

isomer	enthalpy above the lowest of these (kcal/mol)
C=C[C@H](Cl)S/C=C\c1ccncc1	0.6
C=C[C@H](Cl)S/C=C/c1ccncc1	0.0

C6H9NO

isomer	enthalpy above the lowest of these (kcal/mol)
C#C[C@H]1N[C@@H]1CCO	60.5
C=C(C)/C=C/C=N/O	46.6
C=C[C@H](CC)OC#N	28.0
N[C@H]1CC=CC(=O)C1	0.0

C8H15N5O3Si

isomer	enthalpy above the lowest of these (kcal/mol)
CNc1noc(/C=N\OC(=O)N[Si](C)(C)C)n1	3.5
CNc1noc(/C=N/OC(=O)N[Si](C)(C)C)n1	0.0